## Acidities of C#CCC(O)NC(C)=O (computed, isolated molecules, 298.15 K, from a machine-learned potential, ±0.02 eV)

ion formed	atom	deprotonation enthalpy (eV)
C#CCC(O)[N-]C(C)=O	N	15.169
C#CCC([O-])NC(C)=O	O	15.486
C#CCC(O)NC([CH2-])=O	C	15.833
[C-]#CCC(O)NC(C)=O	C	15.849